**Vibrations, computed (isolated molecules, harmonic)**

CO[C@H]1[C@H]2CN[C@@H]3CNCC[C@@]32CCN1CCN, C13H26N4O:

Harmonic vibrations (cm^-1): 44, 54, 86, 100, 114, 130, 148, 175, 197, 209, 232, 248, 261, 276, 290, 324, 335, 367, 371, 391, 420, 469, 500, 536, 553, 585, 607, 654, 670, 700, 729, 773, 794, 794, 841, 862, 885, 892, 910, 921, 936, 941, 974, 982, 999, 1022, 1034, 1048, 1064, 1070, 1082, 1097, 1112, 1123, 1135, 1152, 1155, 1166, 1180, 1182, 1200, 1205, 1220, 1232, 1239, 1243, 1254, 1269, 1286, 1317, 1323, 1327, 1350, 1352, 1357, 1366, 1368, 1381, 1383, 1390, 1398, 1400, 1401, 1413, 1415, 1436, 1464, 1478, 1482, 1483, 1487, 1496, 1498, 1500, 1502, 1507, 1515, 1517, 1526, 1672, 2973, 2988, 3000, 3018, 3024, 3029, 3030, 3033, 3041, 3048, 3053, 3055, 3057, 3060, 3063, 3071, 3079, 3086, 3088, 3089, 3091, 3133, 3487, 3510, 3526, 3568
Zero-point energy: 1057.2 kJ/mol
Entropy at 298.15 K (vibrations below 60 cm^-1 counted as 60): 545.8 J/(mol K)
Rotational constants (GHz): 0.816, 0.286, 0.253

CO[C@H]1[C@@H]2CN[C@H]3CNCC[C@]23CCN1CCN, C13H26N4O:

Harmonic vibrations (cm^-1): 54, 61, 79, 112, 126, 138, 157, 177, 193, 207, 231, 242, 268, 286, 315, 326, 328, 363, 380, 418, 422, 474, 505, 527, 539, 546, 583, 610, 645, 671, 748, 773, 809, 838, 860, 880, 887, 906, 912, 931, 949, 961, 971, 994, 1001, 1007, 1014, 1047, 1063, 1075, 1107, 1115, 1124, 1134, 1140, 1149, 1156, 1180, 1185, 1193, 1201, 1206, 1220, 1222, 1228, 1247, 1257, 1278, 1284, 1290, 1314, 1317, 1333, 1343, 1346, 1360, 1372, 1381, 1386, 1389, 1396, 1404, 1412, 1426, 1438, 1461, 1467, 1481, 1491, 1495, 1497, 1500, 1504, 1507, 1512, 1514, 1516, 1519, 1530, 1671, 2880, 2960, 2964, 2974, 2987, 2996, 3025, 3037, 3046, 3047, 3048, 3055, 3055, 3058, 3083, 3092, 3094, 3097, 3099, 3110, 3117, 3136, 3490, 3517, 3518, 3570
Zero-point energy: 1057.9 kJ/mol
Entropy at 298.15 K (vibrations below 60 cm^-1 counted as 60): 543.4 J/(mol K)
Rotational constants (GHz): 0.660, 0.328, 0.264

CO[C@H]1[C@H]2CSC[C@H]2[C@H]2C[C@@H](P(C)C)NC[C@H]2[C@H]1C(F)(F)F, C15H25F3NOPS:

Harmonic vibrations (cm^-1): 36, 49, 61, 71, 77, 91, 123, 128, 137, 138, 157, 170, 180, 185, 211, 219, 224, 238, 247, 267, 271, 293, 304, 320, 331, 358, 393, 425, 459, 471, 525, 535, 539, 554, 605, 663, 686, 693, 703, 733, 751, 756, 775, 783, 821, 826, 833, 850, 872, 875, 889, 898, 926, 938, 962, 966, 982, 996, 1014, 1029, 1052, 1057, 1089, 1103, 1110, 1128, 1138, 1154, 1159, 1162, 1173, 1186, 1190, 1214, 1220, 1227, 1233, 1245, 1258, 1273, 1292, 1304, 1309, 1312, 1316, 1327, 1330, 1335, 1353, 1357, 1368, 1377, 1382, 1399, 1400, 1418, 1420, 1428, 1466, 1468, 1475, 1482, 1483, 1491, 1492, 1495, 1500, 1504, 1516, 1523, 2993, 2996, 3012, 3013, 3016, 3019, 3020, 3023, 3025, 3030, 3037, 3045, 3070, 3071, 3077, 3084, 3108, 3113, 3118, 3126, 3138, 3141, 3146, 3150, 3526
Zero-point energy: 1037.2 kJ/mol
Entropy at 298.15 K (vibrations below 60 cm^-1 counted as 60): 654.4 J/(mol K)
Rotational constants (GHz): 0.323, 0.179, 0.134